Vibrations of C=C(/C=C/Oc1ccccc1)C1CCC1, C14H16O, calculated (isolated molecules, harmonic):

Vibrational wavenumbers, cm⁻¹: 29, 39, 44, 77, 135, 150, 168, 220, 242, 279, 306, 331, 414, 421, 476, 506, 559, 603, 613, 628, 638, 704, 717, 760, 769, 796, 835, 838, 865, 902, 910, 911, 942, 952, 961, 963, 981, 999, 1002, 1017, 1044, 1057, 1066, 1099, 1136, 1153, 1172, 1189, 1202, 1246, 1257, 1264, 1268, 1273, 1279, 1287, 1310, 1330, 1344, 1356, 1410, 1451, 1482, 1491, 1492, 1518, 1530, 1639, 1645, 1658, 1709, 3030, 3056, 3067, 3070, 3112, 3122, 3136, 3153, 3173, 3184, 3187, 3192, 3203, 3208, 3214, 3245
Zero-point energy: 690 kJ/mol
Entropy at 298.15 K (vibrations below 60 cm^-1 counted as 60): 489.8 J/(mol K)
Rotational constants (GHz): 1.318, 0.267, 0.230